Vibrations (calculated, gas phase, harmonic)

COC(=O)[C@H]1SC[C@@](C)(S)[C@@]1(N)C=O, C8H13NO3S2:

Harmonic vibrations (cm^-1): 46, 52, 74, 115, 127, 150, 166, 181, 213, 231, 256, 271, 279, 292, 314, 327, 343, 355, 376, 395, 427, 474, 542, 575, 691, 728, 751, 772, 804, 847, 864, 878, 909, 923, 932, 971, 1018, 1043, 1063, 1084, 1131, 1184, 1186, 1213, 1221, 1241, 1269, 1280, 1288, 1327, 1361, 1409, 1425, 1479, 1497, 1497, 1503, 1505, 1512, 1647, 1773, 1782, 2676, 3023, 3038, 3069, 3069, 3084, 3118, 3126, 3140, 3155, 3187, 3500, 3597
Zero-point energy: 132.0 kcal/mol
Entropy at 298.15 K (vibrations below 60 cm^-1 counted as 60): 517.8 J/(mol K)
Rotational constants (GHz): 0.910, 0.444, 0.389

COC(=O)[C@H]1SC[C@H](C)[C@H]2[C@@H]1N[C@H](N)C[C@H]2/C=N/c1nnn[nH]1, C13H21N7O2S:

Harmonic vibrations (cm^-1): 18, 23, 28, 33, 62, 89, 93, 108, 123, 157, 159, 178, 184, 216, 232, 234, 242, 254, 271, 288, 296, 328, 341, 358, 365, 402, 423, 457, 476, 480, 510, 540, 599, 612, 654, 671, 720, 730, 751, 761, 769, 785, 816, 846, 859, 871, 890, 899, 915, 941, 961, 971, 1000, 1008, 1022, 1034, 1048, 1072, 1073, 1078, 1085, 1093, 1123, 1129, 1139, 1147, 1183, 1185, 1192, 1198, 1206, 1218, 1226, 1239, 1256, 1262, 1276, 1289, 1305, 1320, 1338, 1352, 1353, 1362, 1379, 1391, 1399, 1404, 1408, 1420, 1423, 1438, 1468, 1473, 1479, 1480, 1485, 1497, 1504, 1507, 1510, 1572, 1642, 1683, 1787, 2992, 3015, 3022, 3031, 3034, 3037, 3054, 3063, 3067, 3092, 3093, 3104, 3109, 3114, 3116, 3151, 3184, 3490, 3534, 3587, 3668
Zero-point energy: 228.3 kcal/mol
Entropy at 298.15 K (vibrations below 60 cm^-1 counted as 60): 643.6 J/(mol K)
Rotational constants (GHz): 0.268, 0.199, 0.182